**Proton affinities (calculated, isolated molecules, 298.15 K, from a machine-learned potential, ±0.02 eV)**

CC(C)(C)c1cccc(C(=O)OCC(N)=O)c1

ion formed: atom | proton affinity (eV)
CC(C)(C)c1cccc(C(=O)OCC(N)=[OH+])c1: O | 9.390

C#CCC(C)=NO

C#CCC(C)=[NH+]O: N | 9.145
C#CCC(C)=N[OH2+]: O | 8.128

N#CC1SC1C=NO

N#CC1SC1C=[NH+]O: N | 8.461
[NH+]#CC1SC1C=NO: N | 8.110
N#CC1[SH+]C1C=NO: S | 7.823
N#CC1SC1C=N[OH2+]: O | 7.603

COC=CCOO

C[OH+]C=CCOO: O | 8.006

CC(=O)C1CN(C2CC2)CCO1

CC(=O)C1C[NH+](C2CC2)CCO1: N | 9.737
CC(=[OH+])C1CN(C2CC2)CCO1: O | 8.968
CC(=O)C1CN(C2CC2)CC[OH+]1: O | 8.733

CNc1cnnc(OCN)n1

CNc1cn[nH+]c(OCN)n1: N | 10.077
CNc1cnnc(OC[NH3+])n1: N | 9.695
CNc1c[nH+]nc(OCN)n1: N | 9.644
CNc1cnnc(OCN)[nH+]1: N | 9.515
C[NH2+]c1cnnc(OCN)n1: N | 8.656

O=CCCCCCBr

[OH+]=CCCCCCBr: O | 8.442

CC(=O)c1ccc(O)cc1

CC(=[OH+])c1ccc(O)cc1: O | 9.132
CC(=O)c1ccc([OH2+])cc1: O | 7.511